Tautomers, computed (isolated molecules, 298.15 K, machine-learned potential, ±2 kJ/mol):

tautomer A: tautomer B, ΔH (A to B) (kJ/mol), ΔG (A to B) (kJ/mol), B at equilibrium (%)
CS(=O)(=O)CC(O)=COC(F)(F)F: CS(=O)(=O)CC(=O)COC(F)(F)F, -27, -29, >99
CS(=O)(=O)C=C(O)COC(F)(F)F: CS(=O)(=O)CC(=O)COC(F)(F)F, -12, -13, >99
OC=C(O)C=CCCl: O=C(C=CCCl)CO, -30, -26, >99
O=CC(O)C=CCCl: O=C(C=CCCl)CO, -24, -25, >99
COC(O)=C1CCCC1c1ccccc1: COC(=O)C1CCCC1c1ccccc1, -103, -103, >99